**Geometry (calculated, isolated molecules, Å, at the energy minimum)**

**CCOCc1cnnc2c1CCC[C@H]2OC, C12H18N2O2**

Rotational constants (GHz): 1.125, 0.272, 0.234

34
CCOCc1cnnc2c1CCC[C@H]2OC
C 4.481 3.119 0.707
C 2.982 3.073 0.541
O 2.592 1.717 0.423
C 1.201 1.582 0.310
C 0.835 0.134 0.172
C 1.809 -0.859 0.077
N 1.536 -2.159 -0.012
N 0.268 -2.553 -0.025
C -0.714 -1.650 0.033
C -0.491 -0.271 0.144
C -1.622 0.711 0.296
C -2.994 0.110 0.011
C -3.108 -1.279 0.625
C -2.114 -2.215 -0.036
O -2.541 -2.363 -1.384
C -1.904 -3.424 -2.073
H 4.817 4.151 0.799
H 4.779 2.575 1.600
H 4.972 2.669 -0.153
H 2.670 3.624 -0.353
H 2.479 3.525 1.403
H 0.831 2.141 -0.561
H 0.703 2.006 1.192
H 2.857 -0.602 0.087
H -1.595 1.086 1.326
H -1.444 1.577 -0.344
H -3.147 0.026 -1.065
H -3.768 0.770 0.401
H -4.110 -1.684 0.492
H -2.900 -1.238 1.698
H -2.105 -3.195 0.452
H -2.392 -3.496 -3.041
H -2.024 -4.366 -1.531
H -0.838 -3.240 -2.209

**CCOCc1nc(N)c([C@](CO)(NO)C(N)=O)[nH]1, C9H17N5O4**

Rotational constants (GHz): 0.660, 0.282, 0.239

35
CCOCc1nc(N)c([C@](CO)(NO)C(N)=O)[nH]1
C 1.022 -4.105 -2.425
C 0.194 -3.183 -1.553
O -0.499 -2.200 -2.317
C 0.310 -1.097 -2.666
C 0.533 -0.202 -1.489
N 1.588 0.551 -1.261
C 1.324 1.189 -0.076
N 2.238 2.135 0.463
C 0.096 0.817 0.424
C -0.707 1.158 1.647
C -0.045 2.261 2.496
O 0.229 3.452 1.796
N -0.864 0.040 2.596
O -1.365 -1.129 1.928
C -2.129 1.571 1.206
N -2.248 2.839 0.782
O -3.062 0.778 1.208
N -0.388 -0.073 -0.512
H 0.389 -4.588 -3.167
H 1.489 -4.875 -1.812
H 1.814 -3.566 -2.943
H 0.816 -2.696 -0.796
H -0.580 -3.745 -1.034
H 1.282 -1.396 -3.064
H -0.227 -0.564 -3.449
H 2.883 1.693 1.106
H 2.795 2.501 -0.299
H -0.719 2.499 3.316
H 0.873 1.849 2.928
H 1.030 3.264 1.267
H 0.069 -0.259 2.860
H -2.305 -0.905 1.875
H -3.154 3.150 0.484
H -1.470 3.475 0.880
H -1.213 -0.640 -0.401